Effects of one substituent, computed (isolated molecules, 298.15 K, machine-learned potential, ±0.02 eV)

Bond dissociation enthalpy

substituent	molecule	product	bond dissociation enthalpy (eV)
2-furyl	CC(=O)C(=O)Cc1ccco1	CC(=O)[C]=O + [CH2]c1ccco1	2.926
2-thienyl	CC(=O)C(=O)Cc1cccs1	CC(=O)[C]=O + [CH2]c1cccs1	2.973
vinyl	C=CCC(=O)C(C)=O	[CH2]C=C + CC(=O)[C]=O	2.980
4-nitrophenyl	CC(=O)C(=O)Cc1ccc([N+](=O)[O-])cc1	CC(=O)[C]=O + [CH2]c1ccc([N+](=O)[O-])cc1	3.069
4-(trifluoromethyl)phenyl	CC(=O)C(=O)Cc1ccc(C(F)(F)F)cc1	CC(=O)[C]=O + [CH2]c1ccc(C(F)(F)F)cc1	3.104
phenyl	CC(=O)C(=O)Cc1ccccc1	CC(=O)[C]=O + [CH2]c1ccccc1	3.119
4-fluorophenyl	CC(=O)C(=O)Cc1ccc(F)cc1	CC(=O)[C]=O + [CH2]c1ccc(F)cc1	3.120
4-pyridyl	CC(=O)C(=O)Cc1ccncc1	CC(=O)[C]=O + [CH2]c1ccncc1	3.132
amino	CC(=O)C(=O)CN	CC(=O)[C]=O + [CH2]N	3.336
chloro	CC(=O)C(=O)CCl	CC(=O)[C]=O + [CH2]Cl	3.415
cyclopropyl	CC(=O)C(=O)CC1CC1	CC(=O)[C]=O + [CH2]C1CC1	3.510
acetoxy	CC(=O)OCC(=O)C(C)=O	[CH2]OC(C)=O + CC(=O)[C]=O	3.542
methylsulfinyl	CC(=O)C(=O)CS(C)=O	CC(=O)[C]=O + [CH2]S(C)=O	3.605
tert-butyl	CC(=O)C(=O)CC(C)(C)C	CC(=O)[C]=O + [CH2]C(C)(C)C	3.638
fluoromethyl	CC(=O)C(=O)CCF	CC(=O)[C]=O + [CH2]CF	3.639
allyl	C=CCCC(=O)C(C)=O	[CH2]CC=C + CC(=O)[C]=O	3.659
cyanomethyl	CC(=O)C(=O)CCC#N	CC(=O)[C]=O + [CH2]CC#N	3.666
propargyl	C#CCCC(=O)C(C)=O	C#CC[CH2] + CC(=O)[C]=O	3.678
aminomethyl	CC(=O)C(=O)CCN	CC(=O)[C]=O + [CH2]CN	3.706
trimethylsilyl	CC(=O)C(=O)C[Si](C)(C)C	CC(=O)[C]=O + [CH2][Si](C)(C)C	3.730

substituent	molecule	product	bond dissociation enthalpy (eV)
dimethylamino	CN(C)N1CCC(C2CC2)CC1	CN(C)N1[CH]CC(C2CC2)CC1 + [H]	3.741
ethyl	CCN1CCC(C2CC2)CC1	CCN1[CH]CC(C2CC2)CC1 + [H]	3.853
aminomethyl	NCN1CCC(C2CC2)CC1	NCN1[CH]CC(C2CC2)CC1 + [H]	3.958
hydroxymethyl	OCN1CCC(C2CC2)CC1	OCN1[CH]CC(C2CC2)CC1 + [H]	3.966
vinyl	C=CN1CCC(C2CC2)CC1	C=CN1[CH]CC(C2CC2)CC1 + [H]	3.980
phenyl	c1ccc(N2CCC(C3CC3)CC2)cc1	[CH]1CC(C2CC2)CCN1c1ccccc1 + [H]	3.981
benzyl	c1ccc(CN2CCC(C3CC3)CC2)cc1	[CH]1CC(C2CC2)CCN1Cc1ccccc1 + [H]	3.999
tert-butyl	CC(C)(C)N1CCC(C2CC2)CC1	CC(C)(C)N1[CH]CC(C2CC2)CC1 + [H]	4.004
cyclopropyl	C1CC1C1CCN(C2CC2)CC1	[CH]1CC(C2CC2)CCN1C1CC1 + [H]	4.012
nitro	O=[N+]([O-])N1CCC(C2CC2)CC1	O=[N+]([O-])N1[CH]CC(C2CC2)CC1 + [H]	4.024
ethynyl	C#CN1CCC(C2CC2)CC1	C#CN1[CH]CC(C2CC2)CC1 + [H]	4.051
carboxy	O=C(O)N1CCC(C2CC2)CC1	O=C(O)N1[CH]CC(C2CC2)CC1 + [H]	4.061
methoxycarbonyl	COC(=O)N1CCC(C2CC2)CC1	COC(=O)N1[CH]CC(C2CC2)CC1 + [H]	4.064
methylthio	CSN1CCC(C2CC2)CC1	CSN1[CH]CC(C2CC2)CC1 + [H]	4.080
amino	NN1CCC(C2CC2)CC1	NN1[CH]CC(C2CC2)CC1 + [H]	4.086
methylsulfonyl	CS(=O)(=O)N1CCC(C2CC2)CC1	CS(=O)(=O)N1[CH]CC(C2CC2)CC1 + [H]	4.102
cyano	N#CN1CCC(C2CC2)CC1	N#CN1[CH]CC(C2CC2)CC1 + [H]	4.105
acetyl	CC(=O)N1CCC(C2CC2)CC1	CC(=O)N1[CH]CC(C2CC2)CC1 + [H]	4.118
methoxy	CON1CCC(C2CC2)CC1	CON1[CH]CC(C2CC2)CC1 + [H]	4.122
hydroxy	ON1CCC(C2CC2)CC1	ON1[CH]CC(C2CC2)CC1 + [H]	4.128

Proton affinity

substituent	molecule	product	proton affinity (eV)
cyano	COC(=O)OCC#N	COC(=O)[OH+]CC#N	7.105
fluoro	COC(=O)OCF	COC(=O)[OH+]CF	7.318
bromo	COC(=O)OCBr	COC(=O)[OH+]CBr	7.389
difluoromethyl	COC(=O)OCC(F)F	COC(=O)[OH+]CC(F)F	7.507
hydroxy	COC(=O)OCO	COC(=O)[OH+]CO	7.589
mercapto	COC(=O)OCS	COC(=O)[OH+]CS	7.638
fluoromethyl	COC(=O)OCCF	COC(=O)[OH+]CCF	7.680
silyl	COC(=O)OC[SiH3]	COC(=O)[OH+]C[SiH3]	7.688
4-pyridyl	COC(=O)OCc1ccncc1	COC(=O)[OH+]Cc1ccncc1	7.721
carboxy	COC(=O)OCC(=O)O	COC(=O)[OH+]CC(=O)O	7.729
methyl	CCOC(=O)OC	CC[OH+]C(=O)OC	7.778
isopropyl	COC(=O)OCC(C)C	COC(=O)[OH+]CC(C)C	7.894
propargyl	C#CCCOC(=O)OC	C#CCC[OH+]C(=O)OC	7.922
cyclobutyl	COC(=O)OCC1CCC1	COC(=O)[OH+]CC1CCC1	7.922
2-furyl	COC(=O)OCc1ccco1	COC(=O)[OH+]Cc1ccco1	7.934
tert-butyl	COC(=O)OCC(C)(C)C	COC(=O)[OH+]CC(C)(C)C	7.940
cyclopropyl	COC(=O)OCC1CC1	COC(=O)[OH+]CC1CC1	7.953
dihydroxyboryl	COC(=O)OCB(O)O	COC(=O)[OH+]CB(O)O	8.006
trimethylsilyl	COC(=O)OC[Si](C)(C)C	COC(=O)[OH+]C[Si](C)(C)C	8.023
benzyl	COC(=O)OCCc1ccccc1	COC(=O)[OH+]CCc1ccccc1	8.131